Bond dissociation enthalpies (calculated, isolated molecules, 298.15 K, machine-learned potential, ±0.5 kcal/mol):

CC(C)COC(=O)CC(N)=O

bond: radicals formed; bond dissociation enthalpy (kcal/mol)
C-C: [CH3] + C[CH]COC(=O)CC(N)=O; 89.2
C-C: C[CH]C + [CH2]OC(=O)CC(N)=O; 89.2
C-O: [CH2]C(C)C + NC(=O)CC([O])=O; 92.7
C-O: CC(C)C[O] + NC(=O)C[C]=O; 101.5
C-C: CC(C)CO[C]=O + [CH2]C(N)=O; 90.7
C-C: [CH2]C(=O)OCC(C)C + N[C]=O; 84.5
C-N: CC(C)COC(=O)C[C]=O + [NH2]; 101.4
C-H: [CH2]C(C)COC(=O)CC(N)=O + [H]; 102.0
C-H: C[C](C)COC(=O)CC(N)=O + [H]; 97.1
C-H: CC(C)[CH]OC(=O)CC(N)=O + [H]; 98.8
C-H: CC(C)COC(=O)[CH]C(N)=O + [H]; 92.9
N-H: CC(C)COC(=O)CC([NH])=O + [H]; 114.7

CC(C)COC(=O)CCN

C-C: [CH3] + C[CH]COC(=O)CCN; 89.6
C-C: C[CH]C + [CH2]OC(=O)CCN; 88.5
C-O: [CH2]C(C)C + NCCC([O])=O; 90.8
C-O: CC(C)C[O] + NCC[C]=O; 100.5
C-C: CC(C)CO[C]=O + [CH2]CN; 95.0
C-C: [CH2]C(=O)OCC(C)C + [CH2]N; 80.4
C-N: [CH2]CC(=O)OCC(C)C + [NH2]; 87.1
C-H: [CH2]C(C)COC(=O)CCN + [H]; 102.0
C-H: C[C](C)COC(=O)CCN + [H]; 97.5
C-H: CC(C)[CH]OC(=O)CCN + [H]; 98.5
C-H: CC(C)COC(=O)[CH]CN + [H]; 96.1
C-H: CC(C)COC(=O)C[CH]N + [H]; 92.4
N-H: CC(C)COC(=O)CC[NH] + [H]; 101.4

CC(C)COC(=O)CCc1ccccc1

C-C: [CH3] + C[CH]COC(=O)CCc1ccccc1; 89.3
C-C: C[CH]C + [CH2]OC(=O)CCc1ccccc1; 89.9
C-O: [CH2]C(C)C + [O]C(=O)CCc1ccccc1; 91.8
C-O: CC(C)C[O] + O=[C]CCc1ccccc1; 101.5
C-C: CC(C)CO[C]=O + [CH2]Cc1ccccc1; 95.5
C-C: [CH2]C(=O)OCC(C)C + [CH2]c1ccccc1; 75.9
C-C: [CH2]CC(=O)OCC(C)C + [c]1ccccc1; 104.5
C-H: [CH2]C(C)COC(=O)CCc1ccccc1 + [H]; 102.4
C-H: C[C](C)COC(=O)CCc1ccccc1 + [H]; 97.9
C-H: CC(C)[CH]OC(=O)CCc1ccccc1 + [H]; 99.1
C-H: CC(C)COC(=O)[CH]Cc1ccccc1 + [H]; 95.6
C-H: CC(C)COC(=O)C[CH]c1ccccc1 + [H]; 89.6
C-H: CC(C)COC(=O)CCc1[c]cccc1 + [H]; 112.4
C-H: CC(C)COC(=O)CCc1c[c]ccc1 + [H]; 112.5
C-H: CC(C)COC(=O)CCc1cc[c]cc1 + [H]; 112.9

CC(C)COC(=O)CCl

C-C: [CH3] + C[CH]COC(=O)CCl; 89.2
C-C: C[CH]C + [CH2]OC(=O)CCl; 89.0
C-O: [CH2]C(C)C + [O]C(=O)CCl; 91.1
C-O: CC(C)C[O] + O=[C]CCl; 98.5
C-C: CC(C)CO[C]=O + [CH2]Cl; 87.4
C-Cl: [CH2]C(=O)OCC(C)C + [Cl]; 76.5
C-H: [CH2]C(C)COC(=O)CCl + [H]; 101.9
C-H: C[C](C)COC(=O)CCl + [H]; 97.0
C-H: CC(C)[CH]OC(=O)CCl + [H]; 99.0
C-H: CC(C)COC(=O)[CH]Cl + [H]; 91.6